# Reaction enthalpies from bond strengths, computed (gas phase, 298.15 K, bond dissociation enthalpies in kJ/mol, ±3 kJ/mol)

O=C(O)C1CN(Cc2ccccc2)CCO1 + F -> O=C(O)F + c1ccc(CN2CCOCC2)cc1: ΔH 29.6 kJ/mol
  broken: C-C in O=C(O)C1CN(Cc2ccccc2)CCO1 374.3, F-H in F 570.3
  formed: C-F in O=C(O)F 508.9, C-H in c1ccc(CN2CCOCC2)cc1 406.1